Relaxed molecules: computed positions (Å); atoms in no particular order

Positions:
H1 -0.21 -1.37 0.84
C2 3.65 -1.85 -0.42
C3 -2.10 -0.87 0.02
H4 -0.24 -1.85 -1.59
C5 1.57 -0.83 -1.12
H6 -2.40 -1.85 -0.34
H7 5.44 -0.70 -0.77
H8 1.73 -2.77 -0.21
C9 -3.04 0.03 0.30
C10 -0.63 -0.63 0.14
C11 4.36 -0.74 -0.86
H12 1.76 1.12 -2.00
C13 2.29 0.28 -1.56
H14 0.72 0.98 0.81
C15 -3.41 1.65 2.15
C16 -1.26 1.65 0.96
F17 -4.79 1.56 2.00
H18 -0.95 2.62 1.32
H19 4.21 1.20 -1.78
C20 2.27 -1.89 -0.55
H21 4.18 -2.69 0.02
C22 0.07 -0.88 -1.21
H23 -0.29 -0.13 -1.92
H24 -3.11 0.90 2.88
H25 -3.19 2.65 2.53
C26 -2.73 1.41 0.81
H27 -4.08 -0.21 0.18
C28 -0.33 0.73 0.68
C29 3.67 0.33 -1.43
H30 -3.15 2.15 0.12

Bonds of each atom but hydrogen, with their lengths:
C2: C11 1.39, C20 1.39, H21 1.09
C3: H6 1.09, C9 1.33, C10 1.49
C5: C13 1.39, C20 1.39, C22 1.50
C9: C3 1.33, C26 1.50, H27 1.07
C10: H1 1.10, C3 1.49, C22 1.54, C28 1.49
C11: C2 1.39, H7 1.08, C29 1.39
C13: C5 1.39, H12 1.09, C29 1.39
C15: F17 1.39, H24 1.09, H25 1.09, C26 1.52
C16: H18 1.08, C26 1.50, C28 1.34
F17: C15 1.39
C20: C2 1.39, C5 1.39, H8 1.09
C22: H4 1.09, C5 1.50, C10 1.54, H23 1.09
C26: C9 1.50, C15 1.52, C16 1.50, H30 1.10
C28: C10 1.49, H14 1.09, C16 1.34
C29: C11 1.39, C13 1.39, H19 1.08

Double bonds: C3=C9, C16=C28
Aromatic bonds: C2:C11, C2:C20, C5:C13, C5:C20, C11:C29, C13:C29

SMILES: FC[C@@H]1C=C[C@@H](Cc2ccccc2)C=C1

Atoms in the order of the SMILES: F17, C15, C26, C9, C3, C10, C22, C5, C13, C29, C11, C2, C20, C28, C16

Positions:
H1 -1.26 -0.24 0.68
N2 0.22 2.46 1.34
C3 -0.18 -0.07 0.73
C4 0.48 -0.45 -0.56
O5 -0.84 -1.15 -2.54
H6 0.20 -0.67 1.56
H7 1.56 -0.41 -0.67
C8 -0.22 -0.81 -1.61
C9 0.04 1.35 1.07

Bonds of each atom but hydrogen, with their lengths:
N2: C9 1.16
C3: H1 1.09, C4 1.50, H6 1.09, C9 1.48
C4: C3 1.50, H7 1.09, C8 1.31
O5: C8 1.17
C8: C4 1.31, O5 1.17
C9: N2 1.16, C3 1.48

Double bonds: C4=C8, O5=C8
Triple bond: N2#C9

SMILES: N#CCC=C=O

Atoms in the order of the SMILES: N2, C9, C3, C4, C8, O5